Reaction thermochemistry, computed (gas phase, 298.15 K, machine-learned potential, ±0.6 kcal/mol)

reaction: type; heat of reaction (kcal/mol); ΔG (kcal/mol); log10 K
CCC(C)CC#N + chlorine (ClCl) ⇌ CC(Cl)C(C)CC#N + hydrogen chloride (Cl): chlorination of a saturated carbon; -31.2; -30.4; 22.3
CCC(C)CC#N + chlorine (ClCl) ⇌ CCC(C)C(Cl)C#N + hydrogen chloride (Cl): chlorination of a saturated carbon; -24.2; -23.5; 17.2
CCC(C)CC(=O)O + chlorine (ClCl) ⇌ CC(CCCl)CC(=O)O + hydrogen chloride (Cl): chlorination of a saturated carbon; -28.7; -28.0; 20.5
CCC(C)CC(=O)O + methane (C) ⇌ ethane (CC) + CCCCC(=O)O: exchange of groups with methane; 3.7; 2.6; -1.9
CCC(C)CC(C)=O + methylamine (CN) ⇌ CCC(C)CC(C)=NC + water (O): imine formation with methylamine; 0.4; 1.7; -1.3
CCC(C)CC(C)=O + methane (C) ⇌ ethane (CC) + CC(=O)CC(C)C: exchange of groups with methane; 2.1; 1.3; -1.0
CCC(C)CCO + methane (C) ⇌ butane (CCCC) + 1-propanol (CCCO): exchange of groups with methane; 3.1; 1.3; -0.9
CCC(C)CCO + chlorine (ClCl) ⇌ CCC(C)CC(O)Cl + hydrogen chloride (Cl): chlorination of a saturated carbon; -35.2; -34.3; 25.1
CCC(C)CF + chlorine (ClCl) ⇌ CCC(CF)CCl + hydrogen chloride (Cl): chlorination of a saturated carbon; -28.5; -28.0; 20.6
CCC(C)CF + methane (C) ⇌ CCC(C)C + fluoromethane (CF): exchange of groups with methane; 6.1; 5.0; -3.6
CCC(C)CO + methane (C) ⇌ propane (CCC) + 1-propanol (CCCO): exchange of groups with methane; 3.8; 2.1; -1.6
CCC(C)CO ⇌ CCC(C)C=O + hydrogen ([H][H]): loss of hydrogen from the alcohol; 16.4; 7.9; -5.8
CCC(C)N(C)C + chlorine (ClCl) ⇌ CCC(CCl)N(C)C + hydrogen chloride (Cl): chlorination of a saturated carbon; -28.1; -27.8; 20.4
CCC(C)N(C)C + methane (C) ⇌ propane (CCC) + CCN(C)C: exchange of groups with methane; 3.4; 1.7; -1.2
CCC(C)NC(C)=O + chlorine (ClCl) ⇌ CCC(C)(Cl)NC(C)=O + hydrogen chloride (Cl): chlorination of a saturated carbon; -31.1; -30.1; 22.0
CCC(C)NC(C)=O + methane (C) ⇌ ethane (CC) + CCC(C)NC=O: exchange of groups with methane; 8.7; 8.5; -6.2
CCC(C)S + methane (C) ⇌ ethane (CC) + CCCS: exchange of groups with methane; 4.6; 3.5; -2.6
CCC(C)S + chlorine (ClCl) ⇌ CCC(S)CCl + hydrogen chloride (Cl): chlorination of a saturated carbon; -28.6; -28.2; 20.7
CCC(C)S(C)(=O)=O + methane (C) ⇌ ethane (CC) + CC(C)S(C)(=O)=O: exchange of groups with methane; 2.1; 1.2; -0.9
CCC(C)S(C)(=O)=O + chlorine (ClCl) ⇌ CCC(CCl)S(C)(=O)=O + hydrogen chloride (Cl): chlorination of a saturated carbon; -27.3; -26.3; 19.3
CCC(C)S(C)=O + chlorine (ClCl) ⇌ CCC(C)(Cl)S(C)=O + hydrogen chloride (Cl): chlorination of a saturated carbon; -31.5; -30.4; 22.3
CCC(C)S(C)=O + methane (C) ⇌ propane (CCC) + CCS(C)=O: exchange of groups with methane; 3.8; 2.0; -1.5
CCC(C)SC + chlorine (ClCl) ⇌ CCC(C)SCCl + hydrogen chloride (Cl): chlorination of a saturated carbon; -27.9; -27.1; 19.9
CCC(C)SC + chlorine (ClCl) ⇌ CSC(C)C(C)Cl + hydrogen chloride (Cl): chlorination of a saturated carbon; -31.7; -30.8; 22.5